Enthalpies of isomers (calculated, isolated molecules, 298.15 K, machine-learned potential, ±0.015 eV):

C13H14ClN5O4

{"isomer": "COC(=O)c1c(Cl)ccc(N(C/C=N\\O)c2c[nH]cn2)c1NO", "delta_h_relative_to_the_lowest_isomer_listed_ev": 0.000}
{"isomer": "COC(=O)c1c(Cl)ccc(N(C/C=N/O)c2c[nH]cn2)c1NO", "delta_h_relative_to_the_lowest_isomer_listed_ev": 0.044}

C4H8FNOS

{"isomer": "NCCOC(=S)CF", "delta_h_relative_to_the_lowest_isomer_listed_ev": 0.000}
{"isomer": "F[C@@H]1CN(S)CCO1", "delta_h_relative_to_the_lowest_isomer_listed_ev": 0.020}